Calculated bond dissociation enthalpy by substituent (isolated molecules, 298.15 K, machine-learned potential, ±2 kJ/mol)

| substituent | molecule | product | bond dissociation enthalpy (kJ/mol) |
| --- | --- | --- | --- |
| 2-furyl | COCNC(C(=O)O)c1ccco1 | COC[N]C(C(=O)O)c1ccco1 + [H] | 418 |
| aminomethyl | COCNC(CN)C(=O)O | COC[N]C(CN)C(=O)O + [H] | 416 |
| cyanomethyl | COCNC(CC#N)C(=O)O | COC[N]C(CC#N)C(=O)O + [H] | 415 |
| H | COCNCC(=O)O | COC[N]CC(=O)O + [H] | 415 |
| methoxymethyl | COCNC(COC)C(=O)O | COC[N]C(COC)C(=O)O + [H] | 411 |
| 4-cyanophenyl | COCNC(C(=O)O)c1ccc(C#N)cc1 | COC[N]C(C(=O)O)c1ccc(C#N)cc1 + [H] | 420 |

| substituent | molecule | product | bond dissociation enthalpy (kJ/mol) |
| --- | --- | --- | --- |
| trifluoromethyl | C[Si](C)(C)C(O)CC(F)(F)F | C[Si](C)(C)[CH]O + [CH2]C(F)(F)F | 353 |
| vinyl | C=CCC(O)[Si](C)(C)C | [CH2]C=C + C[Si](C)(C)[CH]O | 283 |
| fluoro | C[Si](C)(C)C(O)CF | C[Si](C)(C)[CH]O + [CH2]F | 354 |
| hydroxy | C[Si](C)(C)C(O)CO | C[Si](C)(C)[CH]O + [CH2]O | 333 |
| benzyl | C[Si](C)(C)C(O)CCc1ccccc1 | C[Si](C)(C)[CH]O + [CH2]Cc1ccccc1 | 341 |
| fluoromethyl | C[Si](C)(C)C(O)CCF | C[Si](C)(C)[CH]O + [CH2]CF | 344 |
| 2-furyl | C[Si](C)(C)C(O)Cc1ccco1 | C[Si](C)(C)[CH]O + [CH2]c1ccco1 | 281 |
| 4-fluorophenyl | C[Si](C)(C)C(O)Cc1ccc(F)cc1 | C[Si](C)(C)[CH]O + [CH2]c1ccc(F)cc1 | 294 |
| difluoromethyl | C[Si](C)(C)C(O)CC(F)F | C[Si](C)(C)[CH]O + [CH2]C(F)F | 349 |
| 4-nitrophenyl | C[Si](C)(C)C(O)Cc1ccc([N+](=O)[O-])cc1 | C[Si](C)(C)[CH]O + [CH2]c1ccc([N+](=O)[O-])cc1 | 291 |
| ethyl | CCCC(O)[Si](C)(C)C | [CH2]CC + C[Si](C)(C)[CH]O | 335 |
| carboxy | C[Si](C)(C)C(O)CC(=O)O | C[Si](C)(C)[CH]O + [CH2]C(=O)O | 334 |

| substituent | molecule | product | bond dissociation enthalpy (kJ/mol) |
| --- | --- | --- | --- |
| fluoro | CN(CF)C(=O)CO | CN(CF)C(=O)[CH]O + [H] | 355 |
| hydroxy | CN(CO)C(=O)CO | CN(CO)C(=O)[CH]O + [H] | 354 |
| methoxy | COCN(C)C(=O)CO | COCN(C)C(=O)[CH]O + [H] | 354 |
| methoxycarbonyl | COC(=O)CN(C)C(=O)CO | COC(=O)CN(C)C(=O)[CH]O + [H] | 357 |
| bromo | CN(CBr)C(=O)CO | CN(CBr)C(=O)[CH]O + [H] | 353 |
| acetyl | CC(=O)CN(C)C(=O)CO | CC(=O)CN(C)C(=O)[CH]O + [H] | 356 |
| amino | CN(CN)C(=O)CO | CN(CN)C(=O)[CH]O + [H] | 353 |
| ethynyl | C#CCN(C)C(=O)CO | C#CCN(C)C(=O)[CH]O + [H] | 356 |
| carbamoyl | CN(CC(N)=O)C(=O)CO | CN(CC(N)=O)C(=O)[CH]O + [H] | 354 |
| H | CN(C)C(=O)CO | CN(C)C(=O)[CH]O + [H] | 357 |
| hydroxymethyl | CN(CCO)C(=O)CO | CN(CCO)C(=O)[CH]O + [H] | 354 |
| chloro | CN(CCl)C(=O)CO | CN(CCl)C(=O)[CH]O + [H] | 354 |